Dissociation curves, calculated (gas phase, molecules kept rigid in the shapes that they have in contact, zero with the same shapes far apart, ±0.1 kcal/mol):

**C/C=C/[C@@H](O)Cl and benzene, c1ccccc1, Cl···C**

| distance (Å) | energy (kcal/mol) |
| --- | --- |
| 3.28 | -3.2 |
| 3.48 | -5.4 |
| 3.68 | -5.9 |
| 3.88 | -5.6 |
| 4.08 | -4.9 |
| 4.38 | -3.9 |
| 4.68 | -3.0 |
| 5.18 | -1.9 |
| 5.68 | -1.2 |
| 6.68 | -0.5 |
| 7.68 | -0.2 |
| 9.68 | -0.1 |

**N,N-dimethylformamide, CN(C)C=O and methane, C, C···C**

| distance (Å) | energy (kcal/mol) |
| --- | --- |
| 3.14 | -0.7 |
| 3.34 | -1.6 |
| 3.54 | -1.8 |
| 3.74 | -1.7 |
| 3.94 | -1.5 |
| 4.24 | -1.1 |
| 4.54 | -0.8 |
| 5.04 | -0.4 |
| 5.54 | -0.2 |
| 6.54 | -0.1 |
| 7.54 | 0.0 |
| 9.54 | 0.0 |

**methyl formate, COC=O and chloromethane, CCl, C···Cl**

| distance (Å) | energy (kcal/mol) |
| --- | --- |
| 3.05 | -1.7 |
| 3.25 | -3.4 |
| 3.45 | -3.8 |
| 3.65 | -3.6 |
| 3.85 | -3.2 |
| 4.15 | -2.4 |
| 4.45 | -1.8 |
| 4.95 | -1.1 |
| 5.45 | -0.7 |
| 6.45 | -0.3 |
| 7.45 | -0.2 |
| 9.45 | -0.1 |

**S=CBr and benzene, c1ccccc1, Br···C**

| distance (Å) | energy (kcal/mol) |
| --- | --- |
| 3.64 | -2.4 |
| 3.84 | -4.1 |
| 4.04 | -4.5 |
| 4.24 | -4.3 |
| 4.44 | -3.8 |
| 4.74 | -3.0 |
| 5.04 | -2.2 |
| 5.54 | -1.4 |
| 6.04 | -0.9 |
| 7.04 | -0.4 |
| 8.04 | -0.2 |
| 10.04 | -0.1 |

**guanidinium, NC(N)=[NH2+] and chlorobenzene, Clc1ccccc1, H···Cl**

| distance (Å) | energy (kcal/mol) |
| --- | --- |
| 1.97 | -7.9 |
| 2.17 | -12.9 |
| 2.37 | -14.0 |
| 2.57 | -13.3 |
| 2.77 | -12.0 |
| 3.07 | -9.8 |
| 3.37 | -7.9 |
| 3.87 | -5.5 |
| 4.37 | -4.0 |
| 5.37 | -2.2 |
| 6.37 | -1.3 |
| 8.37 | -0.5 |

**methyl formate, COC=O and chlorobenzene, Clc1ccccc1, C···Cl**

| distance (Å) | energy (kcal/mol) |
| --- | --- |
| 3.28 | -1.8 |
| 3.48 | -3.3 |
| 3.68 | -3.6 |
| 3.88 | -3.4 |
| 4.08 | -3.1 |
| 4.38 | -2.4 |
| 4.68 | -1.9 |
| 5.18 | -1.2 |
| 5.68 | -0.8 |
| 6.68 | -0.4 |
| 7.68 | -0.2 |
| 9.68 | -0.1 |